## Calculated geometry (gas phase, Å, at the energy minimum)

### C[Si](C)(C)n1cc(/N=C/c2nc3c(o2)OCC3)cn1, C12H16N4O2Si

35
C[Si](C)(C)n1cc(/N=C/c2nc3c(o2)OCC3)cn1 C12H16N4O2Si
H -2.496 2.318 -0.193
C 2.476 1.437 0.863
C 5.843 2.232 1.870
O 4.568 4.140 0.914
O 2.625 2.785 0.568
H -2.723 -4.607 -1.245
C 4.469 1.884 1.398
H -0.468 -1.474 -0.429
C -4.725 -2.465 0.280
H -3.406 -1.908 -3.467
H -1.728 -3.788 -0.048
C 1.215 0.789 0.599
C -4.176 -2.004 -2.701
H 1.202 -0.267 0.870
H -1.431 -3.537 -1.774
H 6.272 4.415 2.047
H -4.826 -2.837 -2.973
H -5.356 -3.331 0.075
N 3.540 0.865 1.363
C -1.156 -0.648 -0.386
C -0.949 0.701 -0.158
N -2.481 -0.820 -0.625
H -4.275 -2.596 1.264
H 5.932 2.205 2.956
C 5.920 3.694 1.318
N 0.218 1.419 0.106
N -3.151 0.368 -0.560
H -5.358 -1.579 0.312
C -2.231 1.279 -0.293
H 6.532 3.741 0.421
C 3.889 2.996 0.930
Si -3.426 -2.269 -1.027
C -2.207 -3.673 -1.021
H -4.771 -1.091 -2.701
H 6.640 1.626 1.445

Rotational constants (GHz): 1.256, 0.104, 0.100

### C[Si](C)(C)n1cc(/N=C\c2nc3c(o2)OCC3)cn1, C12H16N4O2Si

35
C[Si](C)(C)n1cc(/N=C\c2nc3c(o2)OCC3)cn1 C12H16N4O2Si
H -3.603 -3.172 -0.490
H 3.567 3.742 -1.262
H -1.512 -0.857 3.931
C -1.352 -0.900 2.867
C 4.714 1.897 -0.902
O 1.769 0.627 0.532
C -3.754 0.834 -0.554
H -2.395 -0.922 -3.018
H -4.824 -2.193 -1.311
N 1.088 -1.292 2.842
O 2.266 2.139 -1.255
H 5.237 1.240 -1.598
N -2.365 -0.787 2.026
H -4.474 0.938 -1.367
H -1.272 -1.929 -2.111
C -0.470 -1.054 0.852
H -1.062 -0.172 -2.144
C 2.587 1.343 -0.239
C -0.118 -1.048 2.188
H 0.125 -1.181 -0.034
H -4.287 0.938 0.392
H 3.644 2.688 -2.695
C 3.871 1.142 0.074
C -1.800 -0.975 -2.105
Si -2.904 -0.811 -0.618
H 5.441 2.570 -0.453
C 2.673 -0.042 1.356
N -1.816 -0.902 0.781
N 3.927 0.237 1.110
C 3.584 2.713 -1.612
H 3.094 -1.221 3.033
H -4.672 -2.129 0.449
C 2.239 -0.901 2.446
H -3.034 1.649 -0.628
C -4.114 -2.209 -0.483

Rotational constants (GHz): 0.579, 0.199, 0.160

### c1ccc2c(c1)CC(NC[C@@H]1CCCNC1)C2, C15H22N2

39
c1ccc2c(c1)CC(NC[C@@H]1CCCNC1)C2 C15H22N2
H 1.237 2.119 -0.807
H -4.763 -3.968 -1.167
H -2.767 -3.664 0.266
H -3.001 1.357 0.388
H -0.507 0.093 -0.760
C 4.309 0.003 0.264
H 1.077 1.541 2.279
C 1.873 0.570 0.549
H -0.660 -1.804 0.701
H 4.106 -0.817 -0.428
C -2.491 0.807 -0.411
H -1.122 1.537 1.684
H 3.328 2.386 -1.817
C -1.147 0.277 0.107
C -1.491 -1.099 0.730
C -4.367 -0.618 -1.543
C -3.248 -0.451 -0.740
H 0.624 -0.156 2.128
H -1.778 -0.967 1.779
C -4.909 -1.893 -1.690
C 3.156 0.136 1.253
N 3.212 1.581 -1.218
H 5.238 -0.225 0.788
C -3.212 -2.814 -0.234
C 2.136 1.828 -0.266
H 3.414 0.889 2.007
C -4.336 -2.983 -1.040
N -0.482 1.248 0.955
H -4.812 0.226 -2.054
H -2.375 1.486 -1.253
H -5.777 -2.040 -2.318
C -2.673 -1.543 -0.087
C 0.758 0.779 1.564
H 2.995 -0.804 1.785
H 1.590 -0.222 -0.151
H 2.379 2.646 0.433
H 4.765 2.096 0.146
H 5.252 1.174 -1.285
C 4.467 1.285 -0.538

Rotational constants (GHz): 1.191, 0.186, 0.181